Calculated enthalpies of isomers (isolated molecules, 298.15 K):

C12H24NOP (±3 kJ/mol)

isomer: ΔH relative to the lowest isomer listed (kJ/mol)
CN[C@@]1(C)CC[C@@H]2[C@@H](O1)[C@H](C)[C@@H]2P(C)C: 143
CP(C)[C@@]1(N)CC[C@@]2(C)CCCC[C@H]2O1: 0

C7H9NO (±0.8 kJ/mol)

C=CC/C(C#CC)=N\O: 3
C=CC/C(C#CC)=N/O: 0

C14H27FN2O (±3 kJ/mol)

CO[C@@H]1CC[C@@H](C[C@H]2CCCCN2)[C@@H](CN)[C@@H]1F: 42
CCO[C@@]12CCC[C@@]1(F)N[C@H](C(C)(C)C)CCN2: 0

C12H11F3O2 (±3 kJ/mol)

O=C[C@@H](Cc1ccc(C(F)(F)F)cc1)[C@@H]1CO1: 164
O=C[C@@H](C[C@@H]1CO1)c1ccc(C(F)(F)F)cc1: 162
O=C(CCc1ccccc1)C(=O)CC(F)(F)F: 44
Cc1ccc(/C(O)=C/C(=O)CC(F)(F)F)cc1: 0

C14H17N7OS (±4 kJ/mol)

C#CC[C@@H](C)N(N)c1ccc(OCc2cnnnc2SC)nn1: 473
C=Cn1ncc2nc(C(C)(C)CO)nc(N(C)c3ncns3)c21: 22
O=C(Nc1cccc(/N=N/C2CCCCC2)c1)Nc1nnsn1: 0

C10H21N5O2 (±3 kJ/mol)

CCO[C@@H]1NCN[C@H]1NC(=O)[C@@H]1CCNCN1: 37
CN1CCNC[C@@H](C(N)=O)[C@H]1N(C)CC(N)=O: 0